# Effects of one substituent (computed, gas phase, 298.15 K, ±0.02 eV)

## Bond dissociation enthalpy

substituent: molecule, product, bond dissociation enthalpy (eV)
cyclopropyl: O=C(CCO)Nc1cccc(C2CC2)c1, O=[C]Nc1cccc(C2CC2)c1 + [CH2]CO, 3.889
H: O=C(CCO)Nc1ccccc1, O=[C]Nc1ccccc1 + [CH2]CO, 3.908
methylthio: CSc1cccc(NC(=O)CCO)c1, CSc1cccc(N[C]=O)c1 + [CH2]CO, 3.915
fluoro: O=C(CCO)Nc1cccc(F)c1, O=[C]Nc1cccc(F)c1 + [CH2]CO, 3.924
formyl: O=Cc1cccc(NC(=O)CCO)c1, O=[C]Nc1cccc(C=O)c1 + [CH2]CO, 3.928

substituent: molecule, product, bond dissociation enthalpy (eV)
acetyl: CC(=O)c1ccc(Br)cc1, CC(=O)c1[c]cc(Br)cc1 + [H], 4.854
azidocarbonyl: [N-]=[N+]=NC(=O)c1ccc(Br)cc1, [N-]=[N+]=NC(=O)c1[c]cc(Br)cc1 + [H], 4.932
phosphono: O=P(O)(O)c1ccc(Br)cc1, O=P(O)(O)c1[c]cc(Br)cc1 + [H], 4.963
acetoxy: CC(=O)Oc1ccc(Br)cc1, CC(=O)Oc1[c]cc(Br)cc1 + [H], 4.980
fluoro: Fc1ccc(Br)cc1, Fc1[c]cc(Br)cc1 + [H], 5.004

## Proton affinity

substituent: molecule, product, proton affinity (eV)
bromo: O=Cc1ccnc(Br)n1, O=Cc1cc[nH+]c(Br)n1, 8.855
ethynyl: C#Cc1nccc(C=O)n1, C#Cc1nc(C=O)cc[nH+]1, 9.070
methylthio: CSc1nccc(C=O)n1, CSc1nc(C=O)cc[nH+]1, 9.253
carbamoyl: NC(=O)c1nccc(C=O)n1, NC(=O)c1nc(C=O)cc[nH+]1, 9.300
aminomethyl: NCc1nccc(C=O)n1, NCc1nc(C=O)cc[nH+]1, 9.608